**Enthalpies of isomers of C10H16N6O2, calculated (gas phase, 298.15 K, ±1.2 kJ/mol)**

isomer,ΔH relative to the lowest isomer listed (kJ/mol)
NN[C@H]1CC[C@@H](C(N)=O)c2ncc(NO)cc2N1,4.2
NN[C@H]1CC[C@H](C(N)=O)c2ncc(NO)cc2N1,0.0